One bond to hydrogen stretched or pressed, computed positions (Å) and forces (kJ/mol/Å, ±0.9). Atoms in the order of the SMILES, hydrogens last

| molecule | bond | relaxed length (Å) | length (Å) | force on H, away from its neighbour (kJ/mol/Å) | energy above the relaxed shape (kJ/mol) |
| --- | --- | --- | --- | --- | --- |
| CC#C/C=C/C(=O)Cc1ccc(C#N)cc1 | C1–H17 | 1.089 | 1.306 | -380.6 | 50.8 |
| C=C(/C=C\CCl)CC | C1–H9 | 1.081 | 1.405 | -462.4 | 100.7 |

## CC#C/C=C/C(=O)Cc1ccc(C#N)cc1

| atom | x (Å) | y (Å) | z (Å) | Fx (kJ/mol/Å) | Fy (kJ/mol/Å) | Fz (kJ/mol/Å) |
| --- | --- | --- | --- | --- | --- | --- |
| C1 | 1.293 | 2.566 | 4.912 | 71.9 | 290.8 | -117.2 |
| C2 | 0.412 | 1.893 | 3.966 | 12.8 | 21.3 | 4.2 |
| C3 | -0.318 | 1.336 | 3.179 | -3.2 | -2.5 | -3.1 |
| C4 | -1.210 | 0.707 | 2.273 | 3.0 | 1.4 | 3.9 |
| C5 | -0.851 | -0.261 | 1.413 | 0.9 | -1.0 | -1.9 |
| C6 | -1.856 | -0.871 | 0.513 | -3.0 | -0.3 | 0.3 |
| O7 | -3.015 | -0.508 | 0.484 | 2.8 | -0.6 | -0.4 |
| C8 | -1.350 | -1.963 | -0.413 | -4.3 | 2.4 | -3.5 |
| C9 | -0.489 | -1.359 | -1.493 | 2.2 | 0.5 | -1.1 |
| C10 | -1.057 | -0.474 | -2.413 | -1.5 | 0.0 | 1.9 |
| C11 | -0.285 | 0.108 | -3.405 | 3.4 | -2.0 | 0.0 |
| C12 | 1.078 | -0.190 | -3.485 | -3.6 | 0.6 | 1.5 |
| C13 | 1.883 | 0.408 | -4.510 | -0.2 | -0.8 | 1.1 |
| N14 | 2.535 | 0.890 | -5.337 | 0.6 | 0.6 | -1.0 |
| C15 | 1.658 | -1.068 | -2.569 | -0.3 | 2.5 | -2.6 |
| C16 | 0.872 | -1.643 | -1.580 | -0.6 | -1.9 | 1.3 |
| H17 | 1.613 | 3.753 | 4.470 | -92.5 | -345.6 | 129.8 |
| H18 | 2.209 | 1.999 | 5.062 | 5.8 | 16.6 | -8.7 |
| H19 | 0.800 | 2.685 | 5.875 | 3.5 | 18.7 | -7.3 |
| H20 | -2.246 | 1.023 | 2.276 | -2.0 | 0.5 | -0.1 |
| H21 | 0.171 | -0.614 | 1.364 | 0.1 | 0.3 | 0.3 |
| H22 | -2.218 | -2.459 | -0.844 | 1.4 | 0.7 | 1.3 |
| H23 | -0.771 | -2.689 | 0.159 | 2.1 | -2.2 | 2.0 |
| H24 | -2.112 | -0.240 | -2.342 | 1.1 | -0.2 | -0.7 |
| H25 | -0.727 | 0.789 | -4.117 | -0.1 | 0.9 | -0.3 |
| H26 | 2.712 | -1.292 | -2.638 | 0.2 | -0.7 | 0.6 |
| H27 | 1.323 | -2.328 | -0.873 | -0.4 | 0.4 | -0.2 |

## C=C(/C=C\CCl)CC

| atom | x (Å) | y (Å) | z (Å) | Fx (kJ/mol/Å) | Fy (kJ/mol/Å) | Fz (kJ/mol/Å) |
| --- | --- | --- | --- | --- | --- | --- |
| C1 | -0.831 | -0.780 | -1.418 | -173.1 | -330.8 | 143.0 |
| C2 | -0.561 | 0.256 | -0.613 | -17.2 | -31.8 | 18.5 |
| C3 | -0.871 | 0.230 | 0.826 | 1.4 | 0.3 | 6.5 |
| C4 | -0.604 | -0.754 | 1.697 | -0.4 | 2.6 | -2.2 |
| C5 | 0.130 | -2.006 | 1.375 | 2.6 | 1.3 | -1.6 |
| Cl6 | -1.000 | -3.403 | 1.235 | 0.3 | -2.8 | 4.2 |
| C7 | 0.050 | 1.530 | -1.132 | 2.1 | -0.5 | -3.2 |
| C8 | 1.458 | 1.758 | -0.584 | -1.1 | -3.8 | 3.6 |
| H9 | -1.435 | -1.952 | -0.933 | 197.7 | 386.0 | -160.4 |
| H10 | -0.610 | -0.727 | -2.475 | -9.8 | -22.1 | 0.1 |
| H11 | -1.346 | 1.124 | 1.218 | 0.7 | 0.1 | -0.8 |
| H12 | -0.921 | -0.637 | 2.726 | -0.3 | 0.3 | -1.2 |
| H13 | 0.654 | -1.939 | 0.428 | -2.4 | -0.5 | 0.5 |
| H14 | 0.820 | -2.276 | 2.168 | -0.6 | -0.5 | 0.6 |
| H15 | -0.587 | 2.372 | -0.849 | -0.8 | -2.6 | -0.6 |
| H16 | 0.074 | 1.497 | -2.220 | 0.5 | 1.5 | -3.2 |
| H17 | 1.880 | 2.684 | -0.968 | 0.6 | 2.3 | -0.8 |
| H18 | 1.450 | 1.814 | 0.505 | -0.3 | -0.5 | -3.1 |
| H19 | 2.115 | 0.937 | -0.872 | 0.0 | 1.2 | 0.3 |